# Conformers of N[C@H]1CCC[C@@H](O)N1, calculated (isolated molecules, atoms numbered as in the SMILES, hydrogens last, from a machine-learned potential, ±0.4 kJ/mol)

conformer	shape	relative energy (kJ/mol)
1	H9-N1-C2-C3 173°; C5-C6-O7-H19 67°; N1 on C2 equatorial; O7 on C6 equatorial	0.0
2	H9-N1-C2-C3 60°; C5-C6-O7-H19 171°; N1 on C2 equatorial; O7 on C6 equatorial	2.2
3	H9-N1-C2-C3 175°; C5-C6-O7-H19 85°; N1 on C2 axial; O7 on C6 axial; hydrogen bond O7-H···N1 2.02 Å	8.5
4	H9-N1-C2-C3 172°; C5-C6-O7-H19 -69°; N1 on C2 equatorial; O7 on C6 equatorial	11.7
5	H9-N1-C2-C3 -56°; C5-C6-O7-H19 -71°; N1 on C2 equatorial; O7 on C6 equatorial	12.5